Conformers, calculated (isolated molecules, atoms numbered as in the SMILES, hydrogens last, ±0.1 kcal/mol)

O=C(Cl)C(=O)CCO

conformer	shape	ΔE (kcal/mol)
1	O1-C2-C4-O5 179°; C2-C4-C6-C7 177°; C4-C6-C7-O8 64°; C6-C7-O8-H13 -71°; hydrogen bond O8-H···O5 2.25 Å	0.00
2	O1-C2-C4-O5 -179°; C2-C4-C6-C7 180°; C4-C6-C7-O8 -180°; C6-C7-O8-H13 179°	1.84
3	O1-C2-C4-O5 153°; C2-C4-C6-C7 -52°; C4-C6-C7-O8 -45°; C6-C7-O8-H13 176°	1.90
4	O1-C2-C4-O5 178°; C2-C4-C6-C7 177°; C4-C6-C7-O8 176°; C6-C7-O8-H13 71°	2.49
5	O1-C2-C4-O5 177°; C2-C4-C6-C7 81°; C4-C6-C7-O8 -180°; C6-C7-O8-H13 72°	3.14

13
O=C(Cl)C(=O)CCO conformer 1, 0.00 kcal/mol
O -1.45 -0.83 -2.29
C -0.44 -0.21 -2.21
Cl 0.42 0.41 -3.59
C 0.23 0.11 -0.85
O 1.27 0.73 -0.82
C -0.50 -0.40 0.35
C 0.26 -0.12 1.63
O 0.39 1.26 1.89
H -0.68 -1.47 0.22
H -1.48 0.08 0.37
H -0.28 -0.54 2.47
H 1.24 -0.61 1.60
H 1.01 1.61 1.24

13
O=C(Cl)C(=O)CCO conformer 2, 1.84 kcal/mol
O -1.39 2.47 -0.49
C -1.60 1.45 -1.06
Cl -2.83 1.28 -2.30
C -0.82 0.15 -0.76
O -1.07 -0.86 -1.37
C 0.22 0.28 0.31
C 0.94 -1.02 0.56
O 1.88 -0.76 1.59
H -0.27 0.64 1.22
H 0.92 1.07 0.02
H 1.44 -1.35 -0.35
H 0.23 -1.79 0.86
H 2.35 -1.57 1.78

13
O=C(Cl)C(=O)CCO conformer 3, 1.90 kcal/mol
O 0.41 2.19 0.04
C 0.78 1.40 0.85
Cl 1.00 1.81 2.54
C 1.14 -0.06 0.51
O 1.93 -0.65 1.20
C 0.51 -0.61 -0.74
C -0.99 -0.42 -0.74
O -1.44 -0.81 0.55
H 0.78 -1.66 -0.78
H 0.95 -0.10 -1.60
H -1.25 0.62 -0.94
H -1.44 -1.05 -1.52
H -2.38 -0.66 0.62

13
O=C(Cl)C(=O)CCO conformer 4, 2.49 kcal/mol
O -1.17 -2.11 1.45
C -1.10 -0.99 1.84
Cl -1.75 -0.46 3.38
C -0.43 0.14 1.03
O -0.41 1.27 1.44
C 0.17 -0.30 -0.28
C 0.75 0.86 -1.07
O 1.38 0.40 -2.25
H -0.60 -0.83 -0.84
H 0.94 -1.05 -0.07
H -0.02 1.59 -1.28
H 1.52 1.36 -0.48
H 0.71 0.11 -2.87

CC(C)CN(C)C(=O)CF

conformer	shape	ΔE (kcal/mol)
1	C1-C2-C4-N5 -179°; C2-C4-N5-C6 68°; C4-N5-C7-O8 -7°; N5-C7-C9-F10 -51°	0.00
2	C1-C2-C4-N5 -60°; C2-C4-N5-C6 -63°; C4-N5-C7-O8 -163°; N5-C7-C9-F10 47°	0.00
3	C1-C2-C4-N5 -175°; C2-C4-N5-C6 -102°; C4-N5-C7-O8 -7°; N5-C7-C9-F10 -48°	0.45
4	C1-C2-C4-N5 60°; C2-C4-N5-C6 -91°; C4-N5-C7-O8 168°; N5-C7-C9-F10 -39°	0.97
5	C1-C2-C4-N5 176°; C2-C4-N5-C6 -65°; C4-N5-C7-O8 -173°; N5-C7-C9-F10 177°	1.61

O=S(=O)(O)Cc1ccccc1

conformer	shape	ΔE (kcal/mol)
1	O1-S2-O4-H12 26°; O1-S2-C5-C6 -56°; S2-C5-C6-C7 -99°	0.00
2	O1-S2-O4-H12 -7°; O1-S2-C5-C6 -70°; S2-C5-C6-C7 -86°	1.25
3	O1-S2-O4-H12 8°; O1-S2-C5-C6 -172°; S2-C5-C6-C7 101°	1.36

19
O=S(=O)(O)Cc1ccccc1 conformer 1, 0.00 kcal/mol
O 0.58 0.07 -2.79
S 0.04 1.28 -2.25
O 0.15 2.52 -2.93
O -1.52 1.05 -2.02
C 0.64 1.49 -0.59
C 0.34 0.32 0.28
C -0.75 0.35 1.15
C -1.05 -0.74 1.96
C -0.26 -1.88 1.90
C 0.83 -1.93 1.03
C 1.13 -0.83 0.23
H -1.67 0.11 -1.88
H 0.18 2.41 -0.23
H 1.71 1.66 -0.72
H -1.37 1.24 1.19
H -1.90 -0.70 2.63
H -0.48 -2.73 2.53
H 1.45 -2.81 0.98
H 1.97 -0.87 -0.46

19
O=S(=O)(O)Cc1ccccc1 conformer 2, 1.25 kcal/mol
O 0.10 2.39 1.51
S 1.28 1.74 1.04
O 1.97 0.78 1.83
O 2.32 2.88 0.66
C 0.96 1.03 -0.56
C 0.02 -0.13 -0.45
C 0.51 -1.40 -0.16
C -0.37 -2.47 -0.02
C -1.73 -2.27 -0.17
C -2.23 -1.01 -0.45
C -1.35 0.07 -0.59
H 1.87 3.73 0.75
H 1.94 0.74 -0.95
H 0.55 1.84 -1.17
H 1.57 -1.55 -0.03
H 0.02 -3.46 0.20
H -2.42 -3.11 -0.06
H -3.29 -0.85 -0.56
H -1.73 1.06 -0.79

19
O=S(=O)(O)Cc1ccccc1 conformer 3, 1.36 kcal/mol
O 1.97 3.08 -1.09
S 0.88 2.31 -0.58
O 0.09 2.77 0.50
O -0.11 2.03 -1.79
C 1.48 0.67 -0.21
C 0.39 -0.28 0.17
C -0.09 -1.20 -0.76
C -1.11 -2.08 -0.42
C -1.66 -2.05 0.85
C -1.19 -1.13 1.79
C -0.17 -0.25 1.45
H 0.32 2.34 -2.60
H 2.18 0.84 0.61
H 2.03 0.35 -1.08
H 0.34 -1.22 -1.76
H -1.47 -2.79 -1.15
H -2.45 -2.73 1.12
H -1.61 -1.10 2.78
H 0.19 0.47 2.17

C=C[C@H](CC(=O)O)C[C@H](C=C)[Si](C)(C)C

conformer	shape	ΔE (kcal/mol)
1	C1-C2-C3-C4 11°; C2-C3-C4-C5 167°; C3-C4-C5-O6 -15°; C4-C5-O7-H22 178°; C2-C3-C8-C9 -59°	0.00
2	C1-C2-C3-C4 -124°; C2-C3-C4-C5 -71°; C3-C4-C5-O6 70°; C4-C5-O7-H22 179°; C2-C3-C8-C9 -67°	0.33
3	C1-C2-C3-C4 -115°; C2-C3-C4-C5 -62°; C3-C4-C5-O6 3°; C4-C5-O7-H22 -180°; C2-C3-C8-C9 -173°	1.16
4	C1-C2-C3-C4 -122°; C2-C3-C4-C5 150°; C3-C4-C5-O6 -10°; C4-C5-O7-H22 179°; C2-C3-C8-C9 -179°	1.25
5	C1-C2-C3-C4 110°; C2-C3-C4-C5 56°; C3-C4-C5-O6 -127°; C4-C5-O7-H22 179°; C2-C3-C8-C9 -70°	1.29

C=C[C@H](CC(=O)O)C[C@@H](C=C)[Si](C)(C)C

conformer	shape	ΔE (kcal/mol)
1	C1-C2-C3-C4 -124°; C2-C3-C4-C5 -68°; C3-C4-C5-O6 73°; C4-C5-O7-H22 179°; C2-C3-C8-C9 -176°	0.00
2	C1-C2-C3-C4 -118°; C2-C3-C4-C5 -68°; C3-C4-C5-O6 9°; C4-C5-O7-H22 -178°; C2-C3-C8-C9 172°	0.26
3	C1-C2-C3-C4 -119°; C2-C3-C4-C5 55°; C3-C4-C5-O6 -119°; C4-C5-O7-H22 -179°; C2-C3-C8-C9 -179°	0.56
4	C1-C2-C3-C4 7°; C2-C3-C4-C5 68°; C3-C4-C5-O6 39°; C4-C5-O7-H22 -178°; C2-C3-C8-C9 -164°	0.87
5	C1-C2-C3-C4 -124°; C2-C3-C4-C5 -179°; C3-C4-C5-O6 113°; C4-C5-O7-H22 179°; C2-C3-C8-C9 48°	1.01

C/N=C(/CC(=O)OC)C(F)F

conformer	shape	ΔE (kcal/mol)
1	N2-C3-C4-C5 -111°; C3-C4-C5-O6 2°; C4-C5-O7-C8 -179°; N2-C3-C9-F10 -173°	0.00
2	N2-C3-C4-C5 107°; C3-C4-C5-O6 -5°; C4-C5-O7-C8 179°; N2-C3-C9-F10 66°	0.75
3	N2-C3-C4-C5 -115°; C3-C4-C5-O6 -167°; C4-C5-O7-C8 179°; N2-C3-C9-F10 -61°	1.10
4	N2-C3-C4-C5 119°; C3-C4-C5-O6 159°; C4-C5-O7-C8 180°; N2-C3-C9-F10 177°	1.75
5	N2-C3-C4-C5 -117°; C3-C4-C5-O6 -13°; C4-C5-O7-C8 179°; N2-C3-C9-F10 -70°	1.78